# Computed geometry and vibrations (isolated molecules, Å, at the energy minimum)

## C=C(CN)CO/C=C/CC(=O)O, C8H13NO3

Vibrational wavenumbers, cm⁻¹: 26, 31, 41, 64, 85, 117, 139, 209, 232, 256, 292, 322, 344, 412, 444, 494, 520, 605, 638, 662, 683, 731, 802, 831, 866, 893, 940, 940, 962, 976, 994, 1010, 1063, 1079, 1127, 1156, 1180, 1210, 1248, 1265, 1297, 1310, 1327, 1343, 1368, 1403, 1422, 1427, 1461, 1466, 1508, 1510, 1657, 1712, 1716, 1821, 3005, 3026, 3031, 3078, 3084, 3097, 3143, 3184, 3215, 3233, 3509, 3598, 3772
Zero-point energy: 548.0 kJ/mol
Entropy at 298.15 K (vibrations below 60 cm^-1 counted as 60): 489.0 J/(mol K)
Rotational constants (GHz): 2.357, 0.300, 0.285

25
C=C(CN)CO/C=C/CC(=O)O
H 0.465 1.368 -0.090
H -3.203 -1.170 1.744
O -3.534 1.796 1.359
H 4.021 -0.791 0.857
H 2.461 -1.505 -1.502
C -1.706 -0.206 0.534
H 1.013 -0.071 0.810
C -3.127 -0.535 0.856
H -1.676 -1.281 -1.286
H -5.723 1.215 1.422
C 3.064 -0.783 -0.950
H -3.607 -1.089 0.050
H 2.199 2.580 -1.098
C 2.774 1.670 -1.199
H 3.762 1.748 -1.631
O -5.271 0.392 1.196
N 3.330 -1.349 0.374
C -3.954 0.689 1.153
H 3.966 -0.583 -1.537
O 0.130 -0.451 -1.012
C 2.284 0.493 -0.811
H 3.706 -2.283 0.292
C 0.933 0.385 -0.180
C -1.133 -0.663 -0.582
H -1.174 0.424 1.231

## C=C(CN)CO/C=C\CC(=O)O, C8H13NO3

Vibrational wavenumbers, cm⁻¹: 26, 32, 37, 49, 78, 110, 172, 192, 235, 246, 287, 351, 408, 425, 466, 512, 572, 606, 626, 672, 733, 752, 768, 818, 858, 902, 934, 940, 952, 959, 978, 980, 1050, 1078, 1083, 1133, 1179, 1188, 1241, 1266, 1305, 1314, 1317, 1340, 1381, 1391, 1425, 1431, 1464, 1482, 1495, 1509, 1657, 1707, 1719, 1813, 3006, 3030, 3073, 3089, 3135, 3138, 3151, 3156, 3211, 3226, 3510, 3600, 3772
Zero-point energy: 548.7 kJ/mol
Entropy at 298.15 K (vibrations below 60 cm^-1 counted as 60): 485.2 J/(mol K)
Rotational constants (GHz): 1.338, 0.544, 0.462

25
C=C(CN)CO/C=C\CC(=O)O
O -0.926 0.604 1.125
C -1.892 0.538 -2.222
C 2.785 -0.193 0.961
H -2.201 -2.803 -1.134
C 1.844 0.546 1.875
H 2.413 0.943 2.715
H -0.566 2.419 0.185
H -2.595 1.331 0.132
O 3.931 0.492 0.760
C -0.751 -1.359 -1.086
H -0.898 -3.222 -0.254
C 1.176 1.659 1.118
N -1.513 -2.454 -0.481
H -1.578 0.162 -3.186
H 4.450 -0.028 0.134
H -2.649 -0.345 0.738
H 0.136 -1.200 -0.471
C -1.577 -0.104 -1.096
O 2.564 -1.250 0.427
H -0.408 -1.567 -2.104
H 1.761 2.522 0.836
C -2.032 0.400 0.242
C -0.107 1.621 0.759
H 1.105 -0.163 2.234
H -2.471 1.451 -2.207

## C=C(CN)CO/C=C/N(C)C, C8H16N2O

Vibrational wavenumbers, cm⁻¹: 39, 42, 70, 108, 125, 148, 205, 235, 258, 269, 290, 311, 312, 400, 415, 443, 471, 508, 554, 660, 731, 797, 810, 897, 898, 914, 926, 932, 989, 1012, 1040, 1079, 1112, 1125, 1134, 1180, 1189, 1194, 1252, 1268, 1290, 1344, 1363, 1378, 1390, 1396, 1406, 1445, 1456, 1472, 1486, 1492, 1501, 1512, 1515, 1525, 1667, 1706, 1712, 2953, 2966, 2981, 3030, 3042, 3081, 3082, 3086, 3126, 3130, 3150, 3198, 3232, 3236, 3505, 3591
Zero-point energy: 626.8 kJ/mol
Entropy at 298.15 K (vibrations below 60 cm^-1 counted as 60): 472.4 J/(mol K)
Rotational constants (GHz): 3.183, 0.368, 0.344

27
C=C(CN)CO/C=C/N(C)C
H -2.354 0.879 -3.341
H 2.172 -2.900 -0.464
H 0.894 -1.000 -0.821
C 2.352 -2.603 0.560
C -1.864 1.817 -3.043
H -3.643 1.073 -1.042
H -3.710 2.777 -1.533
C -3.116 2.037 -1.002
H 1.035 -0.859 2.914
H -0.856 1.822 -3.453
H 1.485 0.404 0.092
C -1.150 0.381 0.124
C 1.006 -0.579 0.182
O -0.266 -0.421 0.788
N -1.803 1.975 -1.601
C 2.020 -1.004 2.469
H -2.094 0.412 0.643
H -2.415 2.651 -3.475
H 2.475 -0.009 2.434
H 2.971 -3.252 1.164
H -3.033 2.344 0.040
C -0.907 1.080 -0.995
H 2.380 -2.742 3.468
H 3.734 -1.989 2.980
C 1.827 -1.481 1.050
H 0.049 1.020 -1.496
N 2.810 -1.834 3.361

## C=C(CN)CO/C=C\N(C)C, C8H16N2O

Vibrational wavenumbers, cm⁻¹: 4, 31, 51, 68, 118, 150, 208, 222, 229, 234, 282, 311, 334, 360, 397, 432, 487, 550, 609, 718, 731, 773, 810, 848, 867, 879, 937, 966, 987, 1032, 1050, 1078, 1085, 1098, 1127, 1130, 1181, 1190, 1242, 1279, 1294, 1308, 1339, 1357, 1386, 1432, 1441, 1446, 1454, 1480, 1498, 1500, 1503, 1506, 1513, 1524, 1656, 1707, 1731, 2960, 2968, 3001, 3024, 3043, 3084, 3089, 3093, 3131, 3148, 3166, 3171, 3187, 3244, 3500, 3587
Zero-point energy: 625.4 kJ/mol
Entropy at 298.15 K (vibrations below 60 cm^-1 counted as 60): 478.9 J/(mol K)
Rotational constants (GHz): 1.765, 0.561, 0.501

27
C=C(CN)CO/C=C\N(C)C
H -1.221 -3.471 0.704
C 1.945 1.126 0.695
N 2.569 1.021 2.010
H -1.680 -1.931 -2.639
C -1.461 -1.005 -0.026
H 2.704 1.464 -0.016
C -0.694 -1.837 -2.164
O -0.427 0.892 -1.027
H -0.815 2.857 -0.495
H 1.565 0.173 0.311
H -2.186 -1.335 0.707
C 0.032 2.174 -0.603
C 0.812 2.112 0.679
C -1.237 -3.343 -0.376
H -0.339 3.578 1.649
H 3.371 0.409 1.956
H -0.567 -4.079 -0.816
H -0.039 -2.606 -2.573
C 0.500 2.898 1.709
H 0.660 2.525 -1.421
N -0.777 -2.011 -0.721
H -0.284 -0.862 -2.400
H 1.088 2.891 2.615
H -1.885 0.994 0.467
H -2.255 -3.542 -0.739
C -1.300 0.318 -0.143
H 1.922 0.587 2.656

## C=C(CN)CO/C=C/OC, C7H13NO2

Vibrational wavenumbers, cm⁻¹: 39, 54, 78, 116, 128, 215, 239, 254, 268, 282, 318, 374, 412, 477, 510, 574, 682, 719, 790, 820, 897, 914, 920, 933, 985, 995, 1020, 1049, 1111, 1176, 1184, 1191, 1241, 1254, 1261, 1331, 1354, 1364, 1369, 1393, 1402, 1465, 1478, 1490, 1503, 1513, 1519, 1660, 1704, 1708, 2990, 3011, 3046, 3056, 3074, 3103, 3142, 3157, 3230, 3236, 3236, 3504, 3593
Zero-point energy: 521.0 kJ/mol
Entropy at 298.15 K (vibrations below 60 cm^-1 counted as 60): 445.2 J/(mol K)
Rotational constants (GHz): 2.993, 0.528, 0.485

23
C=C(CN)CO/C=C/OC
C 3.376 1.029 -2.285
C -0.803 -0.518 -0.095
H -0.552 -0.312 2.760
O 2.057 0.849 -2.753
C 1.158 0.398 -1.833
H -1.001 1.683 1.653
O 0.518 -0.313 0.378
H 3.412 1.776 -1.489
C -1.543 -0.169 2.331
H -1.185 0.424 -0.505
H 3.957 1.374 -3.134
H 0.185 0.268 -2.277
H -3.113 -2.311 1.750
N -1.752 1.270 2.190
H -2.512 -2.596 0.026
H -0.810 -1.265 -0.894
C 1.418 0.140 -0.545
H -2.265 -0.559 3.048
C -1.647 -0.969 1.057
C -2.467 -2.013 0.935
H -2.614 1.457 1.696
H 3.790 0.088 -1.914
H 2.392 0.267 -0.101

## C=C(CN)CO/C=C/S, C6H11NOS

Vibrational wavenumbers, cm⁻¹: 40, 67, 80, 130, 161, 195, 208, 283, 294, 312, 354, 406, 482, 514, 635, 726, 779, 807, 897, 901, 913, 936, 955, 970, 990, 1006, 1036, 1136, 1191, 1212, 1256, 1278, 1295, 1348, 1391, 1397, 1406, 1456, 1486, 1511, 1655, 1668, 1712, 2678, 3002, 3029, 3066, 3083, 3152, 3208, 3211, 3239, 3506, 3593
Zero-point energy: 432.1 kJ/mol
Entropy at 298.15 K (vibrations below 60 cm^-1 counted as 60): 433.8 J/(mol K)
Rotational constants (GHz): 4.741, 0.434, 0.412

20
C=C(CN)CO/C=C/S
C -0.595 1.237 -2.730
C -0.135 -0.120 2.051
H -2.453 0.552 -1.995
C 1.434 -1.749 0.955
H 1.085 -0.684 3.587
H -0.188 -1.672 3.373
C 0.607 -0.708 0.875
S -1.309 1.867 -4.214
H 0.476 1.296 -2.620
H 0.720 1.034 -0.363
H 0.940 -0.497 -1.236
H -1.151 3.172 -3.955
H 0.103 0.946 2.103
H 1.635 -2.241 1.895
H 1.933 -2.133 0.076
N 0.100 -0.704 3.359
H -1.203 -0.170 1.839
O -1.006 -0.025 -0.721
C -1.383 0.608 -1.849
C 0.390 -0.008 -0.430